**Computed tautomeric equilibria (gas phase, 298.15 K, ±2 kJ/mol)**

| tautomer A | tautomer B | ΔH (A to B) (kJ/mol) | ΔG (A to B) (kJ/mol) |
| --- | --- | --- | --- |
| C=C(O)NCC=Cc1cccc(CN)c1 | CC(=O)NCC=Cc1cccc(CN)c1 | -109 | -105 |
| CC(O)=NCC=Cc1cccc(CN)c1 | CC(=O)NCC=Cc1cccc(CN)c1 | -59 | -53 |
| [O-][N+](O)=C1OCCCS1 | O=[N+]([O-])C1OCCCS1 | -61 | -59 |
| C=C(O)c1ccc(C#N)nn1 | CC(=O)c1ccc(C#N)nn1 | -34 | -38 |
| COC(O)=CCc1cccc(F)c1 | COC(=O)CCc1cccc(F)c1 | -106 | -105 |